**Conformers of CC(=O)[C@@H]1CCCC[C@@H]([P@](C)C/N=C/n2cncc2CO)O1 (calculated, isolated molecules, atoms numbered as in the SMILES, hydrogens last, machine-learned potential, ±0.4 kJ/mol)**

conformer	shape	energy above the lowest (kJ/mol)
1	C1-C2-C4-C5 112°; C8-C9-P10-C11 -62°; C9-P10-C12-N13 54°; P10-C12-N13-C14 115°; N13-C14-N15-C16 -168°; hydrogen bond O21-H···N13 2.00 Å	0.00
2	C1-C2-C4-C5 106°; C8-C9-P10-C11 -62°; C9-P10-C12-N13 172°; P10-C12-N13-C14 110°; N13-C14-N15-C16 -166°; hydrogen bond O21-H···N13 1.98 Å	5.52
3	C1-C2-C4-C5 99°; C8-C9-P10-C11 -174°; C9-P10-C12-N13 171°; P10-C12-N13-C14 113°; N13-C14-N15-C16 -167°; hydrogen bond O21-H···N13 1.98 Å	10.44
4	C1-C2-C4-C5 134°; C8-C9-P10-C11 174°; C9-P10-C12-N13 -86°; P10-C12-N13-C14 -104°; N13-C14-N15-C16 -169°; hydrogen bond O21-H···N13 1.97 Å	12.14
5	C1-C2-C4-C5 -156°; C8-C9-P10-C11 -174°; C9-P10-C12-N13 -70°; P10-C12-N13-C14 116°; N13-C14-N15-C16 -174°; hydrogen bond O21-H···N13 2.01 Å	13.54